Conformers (computed, gas phase, atoms numbered as in the SMILES, hydrogens last, ±0.004 eV):

CC(=O)N[C@@H]1CCC[C@@H]2CCC[C@H]2C1

conformer  shape                                 ΔE (eV)
1          C1-C2-N4-C5 -179°; C2-N4-C5-C6 -157°  0.000
2          C1-C2-N4-C5 -177°; C2-N4-C5-C6 -153°  0.023
3          C1-C2-N4-C5 175°; C2-N4-C5-C6 -79°    0.031
4          C1-C2-N4-C5 174°; C2-N4-C5-C6 -67°    0.045

CC(=O)N[C@@H]1CCC[C@H]2CCC[C@@H]2C1

conformer  shape                                 ΔE (eV)
1          C1-C2-N4-C5 177°; C2-N4-C5-C6 -77°    0.000
2          C1-C2-N4-C5 -178°; C2-N4-C5-C6 -153°  0.002
3          C1-C2-N4-C5 -174°; C2-N4-C5-C6 -155°  0.033
4          C1-C2-N4-C5 178°; C2-N4-C5-C6 63°     0.059

CC(=O)N[C@@H]1CCC[C@H]2CCC[C@H]2C1

conformer  shape                                 ΔE (eV)
1          C1-C2-N4-C5 -178°; C2-N4-C5-C6 -159°  0.000
2          C1-C2-N4-C5 -176°; C2-N4-C5-C6 -158°  0.050
3          C1-C2-N4-C5 -179°; C2-N4-C5-C6 -156°  0.071
4          C1-C2-N4-C5 175°; C2-N4-C5-C6 -84°    0.086

C=CC[C@@H]1COC(=O)[C@@H]1C1CC1

conformer  shape                                                    ΔE (eV)
1          C1-C2-C3-C4 115°; C2-C3-C4-C5 -69°; C7-C9-C10-C11 91°    0.000
2          C1-C2-C3-C4 -126°; C2-C3-C4-C5 -176°; C7-C9-C10-C11 40°  0.012
3          C1-C2-C3-C4 116°; C2-C3-C4-C5 -69°; C7-C9-C10-C11 -28°   0.015
4          C1-C2-C3-C4 6°; C2-C3-C4-C5 -174°; C7-C9-C10-C11 -32°    0.025
5          C1-C2-C3-C4 117°; C2-C3-C4-C5 -177°; C7-C9-C10-C11 43°   0.026

C=CC[C@@H]1COC(=O)[C@H]1C1CC1

conformer  shape                                                     ΔE (eV)
1          C1-C2-C3-C4 116°; C2-C3-C4-C5 -63°; C7-C9-C10-C11 -152°   0.000
2          C1-C2-C3-C4 118°; C2-C3-C4-C5 -64°; C7-C9-C10-C11 -41°    0.013
3          C1-C2-C3-C4 -115°; C2-C3-C4-C5 -180°; C7-C9-C10-C11 -84°  0.019
4          C1-C2-C3-C4 -115°; C2-C3-C4-C5 -62°; C7-C9-C10-C11 -82°   0.022
5          C1-C2-C3-C4 115°; C2-C3-C4-C5 -69°; C7-C9-C10-C11 -84°    0.025

Cl[C@@H](O[C@H]1NCCCS1)[C@@H]1CCNCO1

conformer  shape                                                                                            ΔE (eV)
1          Cl1-C2-O3-C4 -70°; C2-O3-C4-N5 169°; Cl1-C2-C10-C11 62°; O3 on C4 axial; C2 on C10 equatorial    0.000
2          Cl1-C2-O3-C4 -72°; C2-O3-C4-N5 98°; Cl1-C2-C10-C11 -177°                                         0.138
3          Cl1-C2-O3-C4 -71°; C2-O3-C4-N5 100°; Cl1-C2-C10-C11 -178°                                        0.138
4          Cl1-C2-O3-C4 -72°; C2-O3-C4-N5 174°; Cl1-C2-C10-C11 -177°                                        0.141
5          Cl1-C2-O3-C4 -107°; C2-O3-C4-N5 -78°; Cl1-C2-C10-C11 -70°; O3 on C4 axial; C2 on C10 equatorial  0.203